Computed geometry (isolated molecules, Å, at the energy minimum)

22
C9H10O3
H 0.796 0.139 0.938
C -1.327 0.250 0.986
C 0.002 -1.857 1.166
H 2.698 1.481 -3.011
H -0.146 -1.859 2.243
H -1.314 3.356 -0.591
C 2.797 1.778 -1.969
O -2.121 -0.275 1.746
H 0.015 -0.479 -0.495
O -1.601 -2.541 -0.499
H -2.602 1.964 0.796
C 1.482 1.989 -1.374
C 0.391 2.132 -0.873
O -1.243 -3.862 1.273
H 3.338 0.996 -1.440
H -1.905 -4.376 0.795
C -1.036 -2.749 0.543
H 3.387 2.691 -1.930
C -1.639 1.599 0.466
C -0.051 -0.457 0.592
C -0.895 2.393 -0.328
H 0.974 -2.313 0.968
SMILES: CC#C/C=C\C(=O)CCC(=O)O